Computed bonds broken and formed (isolated molecules, 298.15 K, bond dissociation enthalpies in kJ/mol, ±2 kJ/mol)

C=Cc1cscc1C(N)=O + methane, C -> methylamine, CN + C=Cc1cscc1C=O: ΔH 115.5 kJ/mol
  broken: N-C in C=Cc1cscc1C(N)=O 407.5, C-H in methane, C 438.0
  formed: N-C in methylamine, CN 352.4, C-H in C=Cc1cscc1C=O 377.6

C=Cc1cscc1C1CC1 + hydrogen peroxide, OO -> Oc1cscc1C1CC1 + vinyl alcohol, C=CO: ΔH -223.8 kJ/mol
  broken: C-C in C=Cc1cscc1C1CC1 491.5, O-O in hydrogen peroxide, OO 209.5
  formed: C-O in Oc1cscc1C1CC1 466.0, C-O in vinyl alcohol, C=CO 458.8

C=Cc1cscc1CN + hydrogen peroxide, OO -> C=Cc1cscc1O + NCO: ΔH -232.8 kJ/mol
  broken: C-C in C=Cc1cscc1CN 406.0, O-O in hydrogen peroxide, OO 209.5
  formed: C-O in C=Cc1cscc1O 461.7, C-O in NCO 386.6

C=Cc1cscc1CO + chloromethane, CCl -> methane, C + C=Cc1cscc1C(O)Cl: ΔH -31.7 kJ/mol
  broken: H-C in C=Cc1cscc1CO 354.8, C-Cl in chloromethane, CCl 349.7
  formed: H-C in methane, C 438.0, C-Cl in C=Cc1cscc1C(O)Cl 298.2